Isomers (calculated, gas phase, 298.15 K):

C13H20O (±0.03 eV):

| isomer | enthalpy above the lowest of these (eV) |
| --- | --- |
| OCCC1(C#CC2CCC2)CCCC1 | 2.878 |
| CC(C)COc1cccc(C(C)C)c1 | 0.453 |
| C[C@H](CO)c1cccc(C(C)(C)C)c1 | 0.215 |
| CC(C)c1cc(O)cc(C(C)(C)C)c1 | 0.000 |

C17H29N (±0.012 eV):

| isomer | enthalpy above the lowest of these (eV) |
| --- | --- |
| C(=C/[C@@]12CCCC[C@@H]1CCCC2)/[C@H]1CCCCN1 | 0.253 |
| C(=C\[C@@]12CCCC[C@@H]1CCCC2)/[C@H]1CCCCN1 | 0.140 |
| C(=C/[C@@]12CCCC[C@H]1CCCC2)/[C@H]1CCCCN1 | 0.094 |
| C(=C\[C@@]12CCCC[C@H]1CCCC2)/[C@H]1CCCCN1 | 0.000 |

C11H11NO2 (±0.01 eV):

| isomer | enthalpy above the lowest of these (eV) |
| --- | --- |
| C=C[C@H](C#N)OC/C=C\c1ccco1 | 0.075 |
| C=C[C@H](C#N)OC/C=C/c1ccco1 | 0.000 |

C6H12OSi (±0.008 eV):

| isomer | enthalpy above the lowest of these (eV) |
| --- | --- |
| O/C(=C/[SiH3])CC1CC1 | 0.044 |
| O/C(=C\[SiH3])CC1CC1 | 0.000 |

C15H27N3O4S (±0.014 eV):

| isomer | enthalpy above the lowest of these (eV) |
| --- | --- |
| O=C(CO[C@H]1CO[C@H]1NO)N[C@]12CCSC[C@@H]1CCCCCN2 | 0.322 |
| O=C(CO[C@H]1CO[C@H]1NO)N[C@@]12CCSC[C@H]1CCCCCN2 | 0.189 |
| O=C(CO[C@H]1CO[C@H]1NO)N[C@@]12CCSC[C@@H]1CCCCCN2 | 0.120 |
| O=C(CO[C@H]1CO[C@H]1NO)N[C@]12CCSC[C@H]1CCCCCN2 | 0.000 |

C12H23FN2S (±0.011 eV):

| isomer | enthalpy above the lowest of these (eV) |
| --- | --- |
| C[C@H]1S[C@H](N)C[C@H]1[C@@H](C)[C@]1(N)CC[C@@H](F)C1 | 0.063 |
| C[C@H]1S[C@@H](N)C[C@@H]1[C@H](C)[C@]1(N)CC[C@H](F)C1 | 0.020 |
| C[C@H]1S[C@@H](N)C[C@H]1[C@@H](C)[C@]1(N)CC[C@@H](F)C1 | 0.012 |
| C[C@H]1S[C@H](N)C[C@H]1[C@@H](C)[C@@]1(N)CC[C@H](F)C1 | 0.000 |

C14H18O3S (±0.03 eV):

| isomer | enthalpy above the lowest of these (eV) |
| --- | --- |
| C=C[C@H](OC/C=C/[S@@](C)=O)c1ccc(OC)cc1 | 2.972 |
| C=C[C@H](OC/C=C/S(C)(=O)=O)c1ccc(C)cc1 | 1.960 |
| C=C[C@H](C[C@@H](C=C)S(C)(=O)=O)Oc1ccccc1 | 1.844 |
| COc1ccc([C@H]2CCC=C[C@@H]2S(C)(=O)=O)cc1 | 0.967 |
| CS(=O)(=O)[C@H]1CCC(=O)[C@@H](Cc2ccccc2)C1 | 0.000 |

C15H18 (±0.011 eV):

| isomer | enthalpy above the lowest of these (eV) |
| --- | --- |
| C=C(C)/C=C(/c1ccc(C)cc1)C1CC1 | 0.020 |
| C=C(C)/C=C(\c1ccc(C)cc1)C1CC1 | 0.000 |